# Vibrations (computed, gas phase, harmonic)

## CC#CCC(=O)/N=C\c1ccc(OC)cc1, C13H13NO2

Vibrational wavenumbers, cm⁻¹: 27, 37, 52, 61, 68, 96, 110, 132, 172, 188, 226, 259, 278, 296, 351, 364, 379, 421, 444, 448, 511, 523, 575, 635, 653, 694, 739, 776, 810, 821, 829, 846, 865, 950, 966, 984, 993, 1028, 1055, 1060, 1077, 1136, 1158, 1170, 1182, 1202, 1213, 1229, 1258, 1301, 1311, 1344, 1345, 1418, 1428, 1465, 1469, 1481, 1489, 1492, 1508, 1517, 1556, 1624, 1655, 1722, 1750, 2322, 3028, 3041, 3058, 3096, 3099, 3114, 3121, 3123, 3164, 3177, 3210, 3216, 3229
Zero-point energy: 6.275 eV
Entropy at 298.15 K (vibrations below 60 cm^-1 counted as 60): 539.1 J/(mol K)
Rotational constants (GHz): 0.860, 0.338, 0.313

## NN(COc1ccccc1)c1cncc2cc(/C=N\O)ncc12, C16H15N5O2

Vibrational wavenumbers, cm⁻¹: 17, 22, 38, 59, 79, 104, 108, 140, 142, 190, 209, 231, 249, 255, 298, 324, 364, 378, 400, 418, 421, 474, 478, 481, 512, 514, 535, 575, 585, 621, 640, 661, 685, 702, 710, 732, 764, 797, 820, 831, 846, 862, 867, 882, 894, 900, 915, 917, 945, 950, 955, 979, 985, 1000, 1011, 1028, 1032, 1050, 1090, 1106, 1124, 1172, 1176, 1196, 1212, 1219, 1248, 1267, 1287, 1304, 1326, 1331, 1341, 1350, 1361, 1378, 1404, 1411, 1423, 1442, 1474, 1492, 1517, 1520, 1536, 1566, 1612, 1616, 1638, 1642, 1653, 1665, 1680, 3030, 3090, 3158, 3176, 3187, 3189, 3193, 3205, 3212, 3213, 3218, 3225, 3376, 3448, 3554
Zero-point energy: 8.111 eV
Entropy at 298.15 K (vibrations below 60 cm^-1 counted as 60): 587.6 J/(mol K)
Rotational constants (GHz): 0.841, 0.098, 0.091

## COc1c(O)cccc1C(C)=O, C9H10O3

Vibrational wavenumbers, cm⁻¹: 47, 99, 112, 154, 160, 182, 206, 236, 327, 347, 358, 383, 495, 508, 541, 561, 584, 605, 635, 670, 765, 814, 821, 919, 938, 987, 993, 1036, 1046, 1090, 1139, 1179, 1186, 1204, 1234, 1250, 1311, 1320, 1384, 1401, 1466, 1473, 1485, 1500, 1511, 1515, 1519, 1639, 1655, 1739, 3027, 3058, 3099, 3134, 3153, 3163, 3195, 3210, 3218, 3765
Zero-point energy: 4.758 eV
Entropy at 298.15 K (vibrations below 60 cm^-1 counted as 60): 438.2 J/(mol K)
Rotational constants (GHz): 1.337, 0.885, 0.580

## O=C(O)[C@@H]1CCN(CO)C(=O)C1, C7H11NO4

Vibrational wavenumbers, cm⁻¹: 28, 52, 82, 127, 144, 166, 218, 282, 336, 357, 405, 465, 486, 534, 570, 603, 635, 663, 693, 753, 762, 843, 924, 951, 970, 989, 1048, 1083, 1091, 1129, 1140, 1168, 1192, 1210, 1258, 1287, 1299, 1308, 1326, 1360, 1382, 1388, 1411, 1432, 1441, 1471, 1488, 1498, 1509, 1535, 1716, 1818, 3015, 3044, 3056, 3068, 3077, 3085, 3112, 3133, 3141, 3768, 3787
Zero-point energy: 5.165 eV
Entropy at 298.15 K (vibrations below 60 cm^-1 counted as 60): 443.1 J/(mol K)
Rotational constants (GHz): 2.161, 0.515, 0.454

## NC(=O)COC(=O)[C@@H](O)Cc1ccccc1, C11H13NO4

Vibrational wavenumbers, cm⁻¹: 34, 40, 52, 72, 89, 100, 139, 165, 233, 271, 277, 320, 339, 355, 397, 410, 442, 459, 488, 496, 534, 578, 608, 626, 647, 669, 716, 759, 775, 828, 871, 879, 900, 919, 953, 998, 1010, 1014, 1021, 1040, 1052, 1064, 1095, 1099, 1132, 1174, 1203, 1228, 1241, 1254, 1272, 1307, 1330, 1351, 1364, 1385, 1393, 1414, 1453, 1469, 1476, 1492, 1533, 1623, 1628, 1652, 1772, 1793, 2996, 3054, 3105, 3106, 3170, 3173, 3185, 3196, 3206, 3216, 3586, 3723, 3747
Zero-point energy: 6.338 eV
Entropy at 298.15 K (vibrations below 60 cm^-1 counted as 60): 516.3 J/(mol K)
Rotational constants (GHz): 0.638, 0.507, 0.348